# Calculated dissociation curves of CC(C)C=C=O and hydrogen bromide, Br, C···Br (isolated molecules, molecules kept rigid in the shapes that they have in contact, zero with the same shapes far apart, ±0.1 kcal/mol)

distance (Å): interaction energy (kcal/mol)
3.32: -1.6
3.52: -3.2
3.72: -3.6
3.92: -3.4
4.12: -2.9
4.42: -2.2
4.72: -1.6
5.22: -0.9
5.72: -0.5
6.72: -0.2
7.72: -0.1
9.72: 0.0